**Conformers, computed (gas phase, atoms numbered as in the SMILES, hydrogens last, ±0.1 kcal/mol)**

c1cncc(Cc2ccc3cn[nH]c3c2)c1:

| conformer | shape | relative energy (kcal/mol) |
| --- | --- | --- |
| 1 | C4-C5-C6-C7 120°; C5-C6-C7-C8 -65° | 0.00 |
| 2 | C4-C5-C6-C7 -115°; C5-C6-C7-C8 58° | 0.03 |
| 3 | C4-C5-C6-C7 -104°; C5-C6-C7-C8 -164° | 0.09 |
| 4 | C4-C5-C6-C7 126°; C5-C6-C7-C8 132° | 0.31 |
| 5 | C4-C5-C6-C7 50°; C5-C6-C7-C8 60° | 0.47 |

c1cncc(/N=N/[C@H]2CO[C@H]3C[C@H]3C2)c1:

| conformer | shape | relative energy (kcal/mol) |
| --- | --- | --- |
| 1 | C4-C5-N6-N7 -176°; N6-N7-C8-C9 131° | 0.00 |
| 2 | C4-C5-N6-N7 -178°; N6-N7-C8-C9 130° | 0.71 |
| 3 | C4-C5-N6-N7 -10°; N6-N7-C8-C9 127° | 0.72 |
| 4 | C4-C5-N6-N7 -22°; N6-N7-C8-C9 121° | 1.34 |
| 5 | C4-C5-N6-N7 -174°; N6-N7-C8-C9 -27° | 2.24 |

c1cncc(/N=N/[C@H]2CO[C@@H]3C[C@H]3C2)c1:

| conformer | shape | relative energy (kcal/mol) |
| --- | --- | --- |
| 1 | C4-C5-N6-N7 -173°; N6-N7-C8-C9 113° | 0.00 |
| 2 | C4-C5-N6-N7 19°; N6-N7-C8-C9 112° | 0.65 |

c1cncc(/N=N/c2cccc3ccccc23)c1:

| conformer | shape | relative energy (kcal/mol) |
| --- | --- | --- |
| 1 | C4-C5-N6-N7 174°; N6-N7-C8-C9 -16° | 0.00 |
| 2 | C4-C5-N6-N7 17°; N6-N7-C8-C9 19° | 0.60 |
| 3 | C4-C5-N6-N7 -19°; N6-N7-C8-C9 158° | 2.99 |

c1cncc(/N=N/c2nccnn2)c1:

| conformer | shape | relative energy (kcal/mol) |
| --- | --- | --- |
| 1 | C4-C5-N6-N7 -179°; N6-N7-C8-N9 135° | 0.00 |
| 2 | C4-C5-N6-N7 -12°; N6-N7-C8-N9 -136° | 0.69 |
| 3 | C4-C5-N6-N7 -14°; N6-N7-C8-N9 40° | 0.74 |

c1cncc(N[C@H]2CCc3ccccc3O2)c1:

| conformer | shape | relative energy (kcal/mol) |
| --- | --- | --- |
| 1 | C4-C5-N6-C7 169°; C5-N6-C7-C8 178° | 0.00 |
| 2 | C4-C5-N6-C7 172°; C5-N6-C7-C8 176° | 0.10 |
| 3 | C4-C5-N6-C7 -13°; C5-N6-C7-C8 176° | 0.54 |
| 4 | C4-C5-N6-C7 -156°; C5-N6-C7-C8 160° | 0.64 |